# Calculated proton affinities (isolated molecules, 298.15 K, ±0.5 kcal/mol)

## CCC1CCC(C(C)=O)CC1

ion formed: atom | proton affinity (kcal/mol)
CCC1CCC(C(C)=[OH+])CC1: O | 204.1

## CCC1CCC(CN)CC1

CCC1CCC(C[NH3+])CC1: N | 222.8

## CCC1CCC(OC(C)=O)CC1

CCC1CCC(OC(C)=[OH+])CC1: O | 203.6
CCC1CCC([OH+]C(C)=O)CC1: O | 186.4

## CCC1CCC(S(C)(=O)=O)CC1

CCC1CCC(S(C)(=O)=[OH+])CC1: O | 199.7

## CCC1CCC(S)CC1

CCC1CCC([SH2+])CC1: S | 195.9

## CN(C)C1CCC(CN)CC1

C[NH+](C)C1CCC(CN)CC1: N | 235.6
CN(C)C1CCC(C[NH3+])CC1: N | 222.3

## CN(C)C1CCC(O)CC1

C[NH+](C)C1CCC(O)CC1: N | 237.4

## CN(C)C1CCCCC1

C[NH+](C)C1CCCCC1: N | 234.3